Geometry, computed (gas phase, Å, at the energy minimum)

25
C6H15NO2Si
H 1.0674 0.5727 -3.0589
H -0.2553 2.2146 -0.1371
H 0.5857 2.5822 1.3622
H -1.0113 -0.3434 -3.9092
N 0.4347 -0.4957 -0.1502
C -1.6793 -1.4586 -0.9723
C -0.9149 0.2976 1.7364
Si 0.0603 -0.4994 -2.9176
H -1.1551 0.5777 -1.1097
C -0.6244 -0.3769 -1.1556
H 0.7340 -1.8041 -3.0652
O -1.3013 -2.4501 -0.1626
C 1.5642 0.0841 1.8880
H -1.7747 0.5338 1.1094
C 0.5649 1.9037 0.5094
H 1.4566 -0.9394 2.2442
O -2.7391 -1.4404 -1.5399
H -0.9322 0.9758 2.5885
C 0.3989 0.4594 0.9825
H -1.0295 -0.7211 2.1040
H 1.3537 -0.4422 -0.5728
H -0.4225 -2.1674 0.1667
H 1.4994 2.0207 -0.0414
H 2.5123 0.1653 1.3531
H 1.6076 0.7510 2.7481
SMILES: CC(C)(C)N[C@@H]([SiH3])C(=O)O

9
CH4BFO2
O -1.2265 0.2415 -0.9799
B -0.4211 0.2924 0.1099
H 0.9932 -1.2331 0.9209
C 0.9573 -0.4813 0.1323
H -1.6312 1.4330 1.1007
H -0.8353 -0.3005 -1.6696
O -0.7796 1.0046 1.2069
H 1.8064 0.1872 0.2734
F 1.1369 -1.1439 -1.0946
SMILES: OB(O)CF

29
C10H10N6O3
H -0.5914 -4.2366 -2.4741
H -2.0942 2.4546 1.9413
C 0.4817 2.9473 1.4291
N 1.3385 4.8828 2.2287
H -2.8522 -3.6509 0.1907
C 1.7908 3.0935 0.9754
C -1.6491 1.5656 1.5008
H -0.5850 4.4495 2.7659
O 2.3195 4.2355 1.4372
C 2.3984 2.1581 0.1593
N 1.2483 -2.0544 -0.8822
H 3.4033 2.2350 -0.2210
N 0.4823 -0.6639 -2.4551
C 0.2827 4.1271 2.2149
C -0.2462 1.8191 1.0511
C -2.2213 -3.4124 -0.6586
C 1.5709 1.0871 -0.1421
N 0.3212 0.9029 0.2668
H -1.6601 0.7677 2.2428
N -0.1075 -1.8181 -2.6298
C -0.1231 -3.9841 -1.5205
N 0.3678 -2.6250 -1.6935
H 0.7307 -4.6199 -1.3136
C 1.2867 -0.8381 -1.3907
H -2.0663 -2.3337 -0.7070
O -0.9953 -4.1003 -0.4541
H -2.2523 1.2422 0.6556
O 2.1229 0.1154 -0.9361
H -2.7018 -3.7458 -1.5812
SMILES: COCn1nnc(Oc2cc3oncc3c(C)n2)n1